Relaxed molecules: calculated positions (Å); atoms in the order of the SMILES, hydrogens last

{"atoms": ["C", "C", "C", "N", "C", "C", "C", "C", "O", "C", "O", "O", "H", "H", "H", "H", "H", "H", "H", "H", "H", "H", "H"],
 "positions": [[-0.836, 2.312, 1.08], [-1.548, 1.316, 1.598], [-1.135, -0.14, 1.531], [0.04, -0.397, 0.752], [0.044, -0.34, -0.599], [1.102, -0.552, -1.411], [0.918, -0.456, -2.861], [2.143, -0.725, -3.701], [-0.152, -0.181, -3.379], [-0.875, -0.642, 2.939], [0.196, -0.998, 3.352], [-1.992, -0.621, 3.68], [-1.185, 3.331, 1.155], [0.095, 2.133, 0.562], [-2.485, 1.506, 2.106], [-1.982, -0.716, 1.143], [0.873, -0.635, 1.263], [-0.906, -0.094, -1.062], [2.08, -0.794, -1.016], [2.95, -0.049, -3.416], [2.495, -1.742, -3.526], [1.904, -0.596, -4.752], [-1.746, -0.922, 4.564]]}

SMILES: C=C[C@@H](N/C=C/C(C)=O)C(=O)O

---

{"atoms": ["C", "C", "C", "C", "Si", "C", "C", "O", "C", "C", "N", "H", "H", "H", "H", "H", "H", "H", "H", "H", "H", "H"],
 "positions": [[0.63, -0.817, 2.571], [-0.173, -0.705, 1.444], [-0.577, 0.56, 1.017], [-1.407, 0.736, -0.217], [-0.334, 0.737, -1.759], [0.644, -0.854, -1.792], [0.565, -1.778, -2.933], [-0.222, -2.027, -1.776], [-0.132, 1.648, 1.764], [0.669, 1.43, 2.878], [1.056, 0.222, 3.293], [0.947, -1.795, 2.913], [-0.477, -1.591, 0.901], [-1.976, 1.665, -0.173], [-2.115, -0.088, -0.321], [-1.182, 0.78, -2.968], [0.585, 1.894, -1.742], [1.512, -0.969, -1.15], [1.373, -2.482, -3.089], [0.006, -1.494, -3.816], [-0.408, 2.658, 1.488], [1.016, 2.269, 3.469]]}

SMILES: c1cc(C[SiH2][C@@H]2CO2)ccn1